Conformers, calculated (gas phase, atoms numbered as in the SMILES, hydrogens last, from a machine-learned potential, ±0.1 kcal/mol)

O=C(Nc1cccnc1)N[C@H]1CC[C@@H]2OCCC[C@@H]2C1

conformer: shape | relative energy (kcal/mol)
1: O1-C2-N3-C4 -3°; C2-N3-C4-C5 12°; O1-C2-N10-C11 -11°; C2-N10-C11-C12 163° | 0.00
2: O1-C2-N3-C4 4°; C2-N3-C4-C5 -15°; O1-C2-N10-C11 10°; C2-N10-C11-C12 75° | 0.59
3: O1-C2-N3-C4 -1°; C2-N3-C4-C5 3°; O1-C2-N10-C11 -164°; C2-N10-C11-C12 65° | 0.83
4: O1-C2-N3-C4 -178°; C2-N3-C4-C5 -51°; O1-C2-N10-C11 8°; C2-N10-C11-C12 73° | 1.19
5: O1-C2-N3-C4 2°; C2-N3-C4-C5 165°; O1-C2-N10-C11 11°; C2-N10-C11-C12 72° | 1.58

COC(Cc1ccc(N)cc1)(OC)[S@](C)=O

1: C1-O2-C3-C4 -73°; O2-C3-C4-C5 -55°; C3-C4-C5-C6 82°; C7-C8-N9-H24 157°; O2-C3-O12-C13 -170° | 0.00
2: C1-O2-C3-C4 167°; O2-C3-C4-C5 52°; C3-C4-C5-C6 -73°; C7-C8-N9-H24 157°; O2-C3-O12-C13 176° | 1.15
3: C1-O2-C3-C4 -67°; O2-C3-C4-C5 -62°; C3-C4-C5-C6 -104°; C7-C8-N9-H24 -26°; O2-C3-O12-C13 47° | 1.28
4: C1-O2-C3-C4 -171°; O2-C3-C4-C5 -167°; C3-C4-C5-C6 -49°; C7-C8-N9-H24 -26°; O2-C3-O12-C13 -61° | 1.54

C#Cc1cscc1C=C

conformer: shape; relative energy (kcal/mol)
1: C6-C7-C8-C9 1°; 0.00
2: C6-C7-C8-C9 179°; 0.22

c1cnc2ccc3c(c2c1)CCCCS3

1: differs in other angles; 0.00
2: differs in other angles; 1.13
3: differs in other angles; 2.88

C[C@](CNO)([N+](=O)[O-])[C@]1(OC(F)(F)F)[C@H](N)N[C@H]1C#N

conformer: shape | relative energy (kcal/mol)
1: C1-C2-C3-N4 -165°; C2-C3-N4-O5 -93°; C3-N4-O5-H27 109°; C1-C2-N6-O7 -117°; C1-C2-C9-O10 -62°; hydrogen bond O5-H···N16 1.87 Å; hydrogen bond N16-H···O7 2.07 Å | 0.00
2: C1-C2-C3-N4 -62°; C2-C3-N4-O5 165°; C3-N4-O5-H27 -125°; C1-C2-N6-O7 -34°; C1-C2-C9-O10 -57°; hydrogen bond N16-H···O8 2.10 Å | 1.87
3: C1-C2-C3-N4 -180°; C2-C3-N4-O5 -162°; C3-N4-O5-H27 113°; C1-C2-N6-O7 -54°; C1-C2-C9-O10 -58° | 1.88
4: C1-C2-C3-N4 64°; C2-C3-N4-O5 148°; C3-N4-O5-H27 -119°; C1-C2-N6-O7 -58°; C1-C2-C9-O10 -168°; hydrogen bond O5-H···N20 2.13 Å; hydrogen bond N16-H···O7 2.19 Å | 1.89
5: C1-C2-C3-N4 -68°; C2-C3-N4-O5 62°; C3-N4-O5-H27 125°; C1-C2-N6-O7 -28°; C1-C2-C9-O10 -66°; hydrogen bond N4-H···O8 2.26 Å; hydrogen bond N16-H···O8 2.15 Å | 2.79

C[C@](CNO)([N+](=O)[O-])[C@]1(OC(F)(F)F)[C@@H](N)N[C@H]1C#N

1: C1-C2-C3-N4 44°; C2-C3-N4-O5 -97°; C3-N4-O5-H27 131°; C1-C2-N6-O7 -7°; C1-C2-C9-O10 46° | 0.00
2: C1-C2-C3-N4 -165°; C2-C3-N4-O5 91°; C3-N4-O5-H27 -119°; C1-C2-N6-O7 -158°; C1-C2-C9-O10 67° | 0.09
3: C1-C2-C3-N4 -63°; C2-C3-N4-O5 65°; C3-N4-O5-H27 124°; C1-C2-N6-O7 -34°; C1-C2-C9-O10 -74°; hydrogen bond N4-H···O8 2.30 Å | 0.23
4: C1-C2-C3-N4 -41°; C2-C3-N4-O5 -50°; C3-N4-O5-H27 -117°; C1-C2-N6-O7 170°; C1-C2-C9-O10 47° | 0.29
5: C1-C2-C3-N4 -48°; C2-C3-N4-O5 -171°; C3-N4-O5-H27 118°; C1-C2-N6-O7 -40°; C1-C2-C9-O10 -172° | 1.45